# Calculated deprotonation enthalpies (gas phase, 298.15 K, ±0.5 kcal/mol)

## CCCS(C)=O

| ion formed | atom | deprotonation enthalpy (kcal/mol) |
| --- | --- | --- |
| [CH2-]S(=O)CCC | C | 374.7 |
| CC[CH-]S(C)=O | C | 378.2 |

## CCCc1ccc(N)cc1

| ion formed | atom | deprotonation enthalpy (kcal/mol) |
| --- | --- | --- |
| CCCc1ccc([NH-])cc1 | N | 367.4 |

## CN(C)CCCC(N)=O

| ion formed | atom | deprotonation enthalpy (kcal/mol) |
| --- | --- | --- |
| CN(C)CCCC([NH-])=O | N | 361.7 |
| CN(C)CC[CH-]C(N)=O | C | 375.5 |

## CN(C)CCCC=O

| ion formed | atom | deprotonation enthalpy (kcal/mol) |
| --- | --- | --- |
| CN(C)CC[CH-]C=O | C | 363.4 |